One bond to hydrogen stretched or pressed, calculated positions (pm) and forces (nN, ±0.014). Atoms in the order of the SMILES, hydrogens last

| molecule | bond | relaxed length (pm) | length (pm) | force on H, away from its neighbour (nN) | energy above the relaxed shape (zJ) |
| --- | --- | --- | --- | --- | --- |
| C=CS(=O)(=O)CCS(C)(=O)=O | C7–H18 | 108.8 | 95.8 | 10.260 | 59 |
| OB(O)[C@H](Cl)CCOC(F)(F)F | O1–H13 | 95.9 | 124.6 | -9.405 | 186 |

C=CS(=O)(=O)CCS(C)(=O)=O

21
positions, forces
C -397.8 -75.8 -16.2 -0.008 -0.018 -0.031
C -300.6 -24.6 -90.9 -0.006 0.017 -0.006
S -175.1 72.5 -16.1 -0.018 -0.073 0.017
O -154.5 188.8 -97.2 0.002 0.058 -0.043
O -203.8 86.0 123.7 0.012 0.005 0.015
C -30.8 -30.3 -32.0 0.033 -0.069 -0.185
C 88.4 46.3 23.2 1.200 -2.000 -9.540
S 232.8 -56.5 7.0 0.031 0.033 -0.244
C 361.6 45.2 71.9 -0.023 -0.028 0.010
O 216.1 -169.4 93.7 -0.025 -0.017 0.056
O 256.7 -76.7 -132.9 0.025 -0.006 0.051
H -478.2 -132.5 -61.0 0.016 0.017 0.003
H -398.3 -60.2 90.7 -0.002 0.001 0.019
H -293.7 -33.9 -198.4 -0.005 -0.008 0.016
H -48.8 -121.9 24.1 -0.002 0.025 0.006
H -17.3 -52.9 -137.7 -0.023 -0.009 0.038
H 105.5 137.9 -33.2 0.026 -0.050 -0.135
H 76.7 66.2 116.2 -1.232 2.102 9.967
H 339.2 69.2 175.5 0.007 -0.003 0.003
H 452.2 -14.7 65.7 -0.009 0.010 -0.003
H 370.9 134.5 10.9 0.005 0.008 -0.013

OB(O)[C@H](Cl)CCOC(F)(F)F

19
positions, forces
O 200.4 -119.6 -130.0 0.058 3.413 -8.044
B 78.2 -135.8 -73.4 0.127 0.315 -0.776
O 65.9 -199.8 45.6 0.036 -0.072 0.154
C -57.2 -85.8 -140.7 -0.115 0.005 0.048
Cl -42.6 -99.1 -320.0 0.046 0.041 0.005
C -98.3 57.8 -107.9 -0.012 -0.026 -0.013
C -101.5 85.8 40.6 0.014 -0.037 0.019
O 35.7 98.1 82.6 -0.005 -0.008 0.015
C 54.2 113.1 214.3 0.002 -0.010 -0.058
F -3.5 224.5 261.2 -0.006 0.025 0.018
F 4.6 11.7 285.7 -0.013 -0.018 0.020
F 184.0 120.6 237.3 0.009 0.011 0.003
H 193.6 -71.1 -244.6 -0.125 -3.698 8.670
H 150.9 -224.6 82.9 -0.007 0.007 -0.011
H -138.0 -153.4 -113.2 -0.019 -0.008 -0.038
H -197.2 76.9 -149.7 0.009 0.019 0.012
H -29.1 127.8 -154.7 0.006 0.003 -0.009
H -148.8 4.9 96.3 0.010 0.010 -0.013
H -153.1 179.3 61.4 -0.013 0.026 -0.004